Calculated conformers (isolated molecules, atoms numbered as in the SMILES, hydrogens last, ±0.1 kcal/mol):

C=CC/C=C\c1cccc(-c2ccco2)c1:

conformer: shape | relative energy (kcal/mol)
1: C1-C2-C3-C4 -10°; C2-C3-C4-C5 104°; C4-C5-C6-C7 143°; C9-C10-C11-C12 179° | 0.00
2: C1-C2-C3-C4 10°; C2-C3-C4-C5 -104°; C4-C5-C6-C7 -144°; C9-C10-C11-C12 -4° | 0.55
3: C1-C2-C3-C4 -131°; C2-C3-C4-C5 108°; C4-C5-C6-C7 138°; C9-C10-C11-C12 173° | 0.57
4: C1-C2-C3-C4 10°; C2-C3-C4-C5 -104°; C4-C5-C6-C7 39°; C9-C10-C11-C12 -173° | 0.70
5: C1-C2-C3-C4 116°; C2-C3-C4-C5 127°; C4-C5-C6-C7 44°; C9-C10-C11-C12 -2° | 1.66

C=CC/C=C\c1cccc(C(F)(F)F)c1:

1: C1-C2-C3-C4 -9°; C2-C3-C4-C5 103°; C4-C5-C6-C7 143°; C9-C10-C11-F12 13° | 0.00
2: C1-C2-C3-C4 -9°; C2-C3-C4-C5 103°; C4-C5-C6-C7 144°; C9-C10-C11-F12 -158° | 0.04
3: C1-C2-C3-C4 -9°; C2-C3-C4-C5 104°; C4-C5-C6-C7 -39°; C9-C10-C11-F12 -33° | 0.20
4: C1-C2-C3-C4 -128°; C2-C3-C4-C5 108°; C4-C5-C6-C7 141°; C9-C10-C11-F12 102° | 0.40
5: C1-C2-C3-C4 117°; C2-C3-C4-C5 109°; C4-C5-C6-C7 140°; C9-C10-C11-F12 17° | 0.98

C=CC/C=C/c1cccc(C2CC2)c1:

1: C1-C2-C3-C4 -118°; C2-C3-C4-C5 -116°; C4-C5-C6-C7 -14°; C9-C10-C11-C12 -146° | 0.00
2: C1-C2-C3-C4 117°; C2-C3-C4-C5 117°; C4-C5-C6-C7 12°; C9-C10-C11-C12 34° | 0.01
3: C1-C2-C3-C4 -11°; C2-C3-C4-C5 115°; C4-C5-C6-C7 3°; C9-C10-C11-C12 144° | 0.10
4: C1-C2-C3-C4 -10°; C2-C3-C4-C5 117°; C4-C5-C6-C7 166°; C9-C10-C11-C12 142° | 0.11
5: C1-C2-C3-C4 -11°; C2-C3-C4-C5 116°; C4-C5-C6-C7 7°; C9-C10-C11-C12 -37° | 0.14

C=CC/C=C\c1cccc(C2CC2)c1:

1: C1-C2-C3-C4 10°; C2-C3-C4-C5 -105°; C4-C5-C6-C7 -142°; C9-C10-C11-C12 39° | 0.00
2: C1-C2-C3-C4 -117°; C2-C3-C4-C5 -110°; C4-C5-C6-C7 43°; C9-C10-C11-C12 33° | 0.93
3: C1-C2-C3-C4 -9°; C2-C3-C4-C5 105°; C4-C5-C6-C7 142°; C9-C10-C11-C12 -30° | 1.03
4: C1-C2-C3-C4 -129°; C2-C3-C4-C5 107°; C4-C5-C6-C7 143°; C9-C10-C11-C12 73° | 1.36
5: C1-C2-C3-C4 115°; C2-C3-C4-C5 133°; C4-C5-C6-C7 -141°; C9-C10-C11-C12 62° | 1.87

C=CC/C=C/c1cccc(CN)c1:

1: C1-C2-C3-C4 118°; C2-C3-C4-C5 117°; C4-C5-C6-C7 11°; C9-C10-C11-N12 91°; C10-C11-N12-H26 -58° | 0.00
2: C1-C2-C3-C4 -117°; C2-C3-C4-C5 -117°; C4-C5-C6-C7 9°; C9-C10-C11-N12 90°; C10-C11-N12-H26 -57° | 0.02
3: C1-C2-C3-C4 119°; C2-C3-C4-C5 119°; C4-C5-C6-C7 -12°; C9-C10-C11-N12 87°; C10-C11-N12-H26 -58° | 0.02
4: C1-C2-C3-C4 -11°; C2-C3-C4-C5 115°; C4-C5-C6-C7 168°; C9-C10-C11-N12 83°; C10-C11-N12-H26 -59° | 0.09
5: C1-C2-C3-C4 -117°; C2-C3-C4-C5 14°; C4-C5-C6-C7 20°; C9-C10-C11-N12 -90°; C10-C11-N12-H26 57° | 0.28

C=CC/C=C\c1cccc(CN)c1:

1: C1-C2-C3-C4 -9°; C2-C3-C4-C5 105°; C4-C5-C6-C7 143°; C9-C10-C11-N12 84°; C10-C11-N12-H26 57° | 0.00
2: C1-C2-C3-C4 -11°; C2-C3-C4-C5 104°; C4-C5-C6-C7 145°; C9-C10-C11-N12 46°; C10-C11-N12-H26 -179° | 0.08
3: C1-C2-C3-C4 -8°; C2-C3-C4-C5 104°; C4-C5-C6-C7 -38°; C9-C10-C11-N12 49°; C10-C11-N12-H26 -177° | 0.28
4: C1-C2-C3-C4 130°; C2-C3-C4-C5 -109°; C4-C5-C6-C7 -141°; C9-C10-C11-N12 90°; C10-C11-N12-H26 58° | 0.70
5: C1-C2-C3-C4 118°; C2-C3-C4-C5 110°; C4-C5-C6-C7 138°; C9-C10-C11-N12 83°; C10-C11-N12-H26 -58° | 0.91